Geometry and vibrations, computed (isolated molecules, Å, at the energy minimum)

C#CC[C@H]1C=CC=CC1=O, C9H8O

18
C9H8O
C 2.4783 -0.2649 -2.6747
C 1.4194 0.0734 -2.2088
C 0.1434 0.4598 -1.6151
C -0.1856 -0.3635 -0.3567
C 0.8334 -0.1885 0.7236
C 0.4905 0.0317 1.9998
C -0.9074 0.1336 2.3901
C -1.9088 0.0640 1.4917
C -1.6287 -0.0998 0.0629
O -2.5138 -0.0451 -0.7729
H 3.4061 -0.5554 -3.1005
H -0.6641 0.3202 -2.3314
H 0.1686 1.5194 -1.3554
H -0.1694 -1.4200 -0.6542
H 1.8727 -0.2643 0.4314
H 1.2496 0.1400 2.7608
H -1.1378 0.2879 3.4358
H -2.9463 0.1714 1.7734

Vibrational wavenumbers, cm⁻¹: 27, 72, 126, 202, 251, 335, 354, 423, 473, 499, 546, 568, 644, 655, 682, 734, 780, 838, 853, 961, 970, 980, 994, 1009, 1060, 1102, 1159, 1183, 1196, 1237, 1278, 1330, 1362, 1410, 1452, 1488, 1612, 1683, 1723, 2176, 3000, 3056, 3115, 3177, 3182, 3204, 3210, 3464
Zero-point energy: 88.4 kcal/mol
Entropy at 298.15 K (vibrations below 60 cm^-1 counted as 60): 393.8 J/(mol K)
Rotational constants (GHz): 2.450, 0.996, 0.730

CC(=O)c1cnc([N+](=O)[O-])c(NO)c1Cl, C7H6ClN3O4

21
C7H6ClN3O4
C 0.6830 -0.3080 -3.4024
C -0.1029 0.6806 -2.5827
O -0.6722 1.6154 -3.1005
C -0.2752 0.4800 -1.0997
C -1.5380 0.7794 -0.5818
N -1.8551 0.6340 0.6978
C -0.9137 0.2138 1.5147
N -1.3379 0.1835 2.9291
O -0.6086 0.7638 3.7274
O -2.3810 -0.3741 3.1907
C 0.3917 -0.1301 1.1565
N 1.3731 -0.5199 2.0605
O 0.8910 -1.4019 3.0539
C 0.6854 0.0187 -0.2083
Cl 2.2983 -0.3342 -0.7154
H 0.7055 -1.2958 -2.9490
H 0.2341 -0.3490 -4.3909
H 1.7090 0.0423 -3.5046
H -2.3068 1.1494 -1.2443
H 2.1384 -0.9937 1.6016
H 0.8819 -0.8542 3.8475

Vibrational wavenumbers, cm⁻¹: 48, 57, 72, 85, 149, 162, 178, 206, 222, 231, 266, 290, 325, 356, 374, 443, 460, 475, 552, 558, 611, 625, 665, 674, 733, 776, 794, 810, 866, 942, 966, 1010, 1042, 1068, 1156, 1176, 1262, 1280, 1326, 1396, 1398, 1401, 1437, 1456, 1474, 1487, 1524, 1599, 1608, 1627, 1750, 3057, 3138, 3161, 3212, 3555, 3768
Zero-point energy: 87.7 kcal/mol
Entropy at 298.15 K (vibrations below 60 cm^-1 counted as 60): 494.5 J/(mol K)
Rotational constants (GHz): 0.959, 0.388, 0.292

C#C/C=C/[C@H]1C[C@@H]1OC(C)=O, C9H10O2

21
C9H10O2
C -0.4826 -1.3860 -4.8843
C -0.5955 -1.3750 -3.6820
C -0.7351 -1.3975 -2.2638
C -0.7111 -0.2919 -1.5073
C -0.8164 -0.2830 -0.0354
C -0.5643 -1.5120 0.8066
C 0.4320 -0.4090 0.7849
O 0.5277 0.3462 1.9717
C 0.9689 1.6148 1.7923
C 1.0343 2.3435 3.0997
O 1.2606 2.0648 0.7171
H -0.3834 -1.3844 -5.9410
H -0.8742 -2.3684 -1.8051
H -0.5837 0.6721 -1.9854
H -1.5315 0.4178 0.3763
H -0.2953 -2.4366 0.3201
H -1.1546 -1.6136 1.7040
H 1.3698 -0.5378 0.2653
H 1.4220 3.3421 2.9356
H 1.6724 1.7992 3.7922
H 0.0400 2.3947 3.5386

Vibrational wavenumbers, cm⁻¹: 41, 51, 62, 75, 110, 118, 161, 249, 284, 333, 387, 445, 468, 490, 586, 611, 619, 654, 656, 812, 832, 863, 904, 949, 979, 992, 1017, 1044, 1072, 1073, 1092, 1106, 1129, 1186, 1238, 1272, 1302, 1326, 1348, 1409, 1432, 1481, 1488, 1501, 1683, 1809, 2160, 3067, 3142, 3157, 3159, 3169, 3174, 3184, 3193, 3251, 3463
Zero-point energy: 104.2 kcal/mol
Entropy at 298.15 K (vibrations below 60 cm^-1 counted as 60): 458.2 J/(mol K)
Rotational constants (GHz): 2.959, 0.455, 0.409

C#C/C=C\[C@H]1C[C@H]1OC(C)=O, C9H10O2

21
C9H10O2
C -3.2820 -2.3476 2.2187
C -2.3408 -2.3966 1.4625
C -1.2362 -2.4755 0.5651
C -0.3653 -1.4739 0.3640
C -0.4289 -0.1737 1.0408
C 0.8707 0.5150 1.4419
C 0.0457 1.0619 0.3368
O 0.5032 0.8687 -0.9841
C 1.2725 1.8743 -1.4648
C 1.7352 1.5668 -2.8566
O 1.5332 2.8642 -0.8364
H -4.1073 -2.3054 2.8846
H -1.1125 -3.4045 0.0260
H 0.4394 -1.6254 -0.3432
H -1.2715 -0.0388 1.7036
H 1.7831 0.0125 1.1564
H 0.9011 1.0501 2.3778
H -0.4907 1.9871 0.4795
H 2.4348 0.7332 -2.8249
H 2.2244 2.4392 -3.2737
H 0.8918 1.2685 -3.4741

Vibrational wavenumbers, cm⁻¹: 27, 42, 62, 84, 105, 131, 190, 254, 301, 337, 375, 461, 484, 598, 610, 617, 637, 653, 675, 765, 804, 841, 883, 919, 964, 980, 1001, 1042, 1045, 1057, 1073, 1131, 1161, 1175, 1237, 1267, 1275, 1343, 1400, 1416, 1450, 1481, 1488, 1493, 1670, 1811, 2154, 3066, 3142, 3150, 3177, 3183, 3186, 3196, 3201, 3248, 3463
Zero-point energy: 104.3 kcal/mol
Entropy at 298.15 K (vibrations below 60 cm^-1 counted as 60): 453.1 J/(mol K)
Rotational constants (GHz): 2.969, 0.477, 0.442

CN(C(=O)CCOc1cnncn1)c1nnc(C#N)c([N+](=O)[O-])n1, C11H9N9O4

33
C11H9N9O4
C 0.7564 -2.8155 1.3238
N 0.9705 -1.4635 0.7900
C 0.3704 -1.1546 -0.4595
O -0.0626 -2.0559 -1.1329
C 0.2162 0.2913 -0.8832
C -0.9152 0.4267 -1.8714
O -2.1213 0.1544 -1.1392
C -3.2470 0.1133 -1.8482
C -4.4385 -0.2032 -1.1613
N -5.5880 -0.2621 -1.7910
N -5.6148 -0.0138 -3.1164
C -4.4719 0.2771 -3.7029
N -3.2528 0.3600 -3.1335
C 1.7596 -0.6218 1.5163
N 2.0463 -1.0241 2.7772
N 2.8015 -0.2608 3.5252
C 3.2947 0.8887 3.0356
C 4.0759 1.6806 3.9359
N 4.6757 2.3109 4.6980
C 2.9865 1.2304 1.7206
N 3.5199 2.4611 1.0888
O 4.6316 2.8040 1.4520
O 2.8071 3.0105 0.2724
N 2.2344 0.4982 0.9547
H 0.1917 -3.3638 0.5821
H 1.7128 -3.2996 1.4995
H 0.2144 -2.7600 2.2625
H 1.1444 0.6303 -1.3412
H 0.0455 0.9359 -0.0237
H -0.9587 1.4379 -2.2718
H -0.8248 -0.2779 -2.6933
H -4.4362 -0.4065 -0.1003
H -4.5237 0.4720 -4.7646

Vibrational wavenumbers, cm⁻¹: 14, 17, 28, 34, 40, 57, 67, 80, 121, 128, 137, 146, 159, 198, 215, 222, 266, 286, 300, 331, 356, 385, 402, 430, 438, 444, 475, 503, 527, 561, 578, 592, 604, 644, 675, 691, 715, 728, 783, 797, 813, 821, 858, 885, 917, 942, 954, 986, 994, 1016, 1055, 1058, 1068, 1092, 1125, 1138, 1159, 1176, 1207, 1239, 1252, 1282, 1290, 1315, 1328, 1367, 1379, 1394, 1406, 1428, 1437, 1441, 1473, 1490, 1508, 1509, 1521, 1554, 1592, 1611, 1613, 1634, 1775, 2295, 3079, 3081, 3087, 3131, 3148, 3156, 3205, 3206, 3207
Zero-point energy: 141.3 kcal/mol
Entropy at 298.15 K (vibrations below 60 cm^-1 counted as 60): 642.4 J/(mol K)
Rotational constants (GHz): 0.536, 0.098, 0.090

NC(=O)C[C@H](O)[C@H](O)c1ccc(F)cc1, C10H12FNO3

27
C10H12FNO3
N 0.1236 -0.7646 -3.6314
C -0.7875 -1.0703 -2.6816
O -1.6140 -1.9577 -2.8500
C -0.7300 -0.2366 -1.4218
C -1.2272 -1.0145 -0.2086
O -2.5689 -1.4277 -0.3806
C -1.2357 -0.1635 1.0628
O -2.1519 0.9006 0.9129
C 0.1262 0.3823 1.3926
C 1.1155 -0.4820 1.8603
C 2.4002 -0.0236 2.1253
C 2.6736 1.3169 1.9207
F 3.9123 1.7715 2.1772
C 1.7148 2.2046 1.4712
C 0.4346 1.7270 1.2059
H 0.0948 -1.2637 -4.5016
H 0.8113 -0.0512 -3.4911
H -1.3685 0.6377 -1.5650
H 0.2857 0.1204 -1.2491
H -0.5768 -1.8816 -0.0435
H -2.6063 -1.8366 -1.2590
H -1.5622 -0.8245 1.8735
H -2.9530 0.4974 0.5602
H 0.8810 -1.5253 2.0292
H 3.1751 -0.6806 2.4907
H 1.9700 3.2455 1.3386
H -0.3365 2.4001 0.8622

Vibrational wavenumbers, cm⁻¹: 31, 42, 44, 85, 102, 150, 190, 228, 231, 268, 329, 333, 367, 397, 423, 451, 469, 496, 523, 539, 578, 611, 642, 679, 692, 697, 734, 796, 835, 847, 866, 888, 914, 953, 963, 987, 1034, 1075, 1096, 1108, 1124, 1136, 1175, 1222, 1227, 1249, 1263, 1278, 1291, 1320, 1327, 1356, 1393, 1426, 1440, 1450, 1460, 1471, 1555, 1631, 1644, 1661, 1740, 3000, 3011, 3052, 3105, 3175, 3207, 3216, 3222, 3610, 3656, 3753, 3784
Zero-point energy: 134.8 kcal/mol
Entropy at 298.15 K (vibrations below 60 cm^-1 counted as 60): 497.4 J/(mol K)
Rotational constants (GHz): 1.001, 0.320, 0.277